Electron affinities of radicals, computed (isolated molecules, 298.15 K, ±0.4 kcal/mol)

radical: anion; electron affinity (kcal/mol)
C=NC(=O)[CH]OC: C=NC(=O)[CH-]OC; 40.4
C=NC(=O)[CH]O: C=NC(=O)[CH-]O; 41.7
C=NC(=O)[CH]S: C=NC(=O)[CH-]S; 46.8
C=NC(=O)C[O]: C=NC(=O)C[O-]; 59.4
C=NC(=O)C[S]: C=NC(=O)C[S-]; 61.2